Tautomers (calculated, gas phase, 298.15 K, ±0.016 to 0.03 eV)

| tautomer A | tautomer B | ΔH (A to B) (eV) | ΔG (A to B) (eV) | B at equilibrium (%) |
| --- | --- | --- | --- | --- |
| O=C(CC1CC1)OCc1ccccc1 | OC(=CC1CC1)OCc1ccccc1 | 1.077 | 1.093 | <1 |
| O=C(CC1CO1)OCOC(F)(F)F | OC(=CC1CO1)OCOC(F)(F)F | 0.835 | 0.870 | <1 |
| O=C(CCCO)OCC1CO1 | OCCC=C(O)OCC1CO1 | 1.087 | 1.096 | <1 |
| O=C(CCF)OC[SiH3] | OC(=CCF)OC[SiH3] | 1.046 | 1.037 | <1 |
| O=C(CCO)OCBr | OCC=C(O)OCBr | 1.049 | 1.046 | <1 |
| O=C(CCO)OC[N+](=O)[O-] | O=C(CCO)OC=[N+]([O-])O | 0.710 | 0.714 | <1 |
| O=C(CCO)OC[N+](=O)[O-] | O=[N+]([O-])COC(O)=CCO | 1.148 | 1.148 | <1 |
| O=C(CCO)OCc1ccccc1 | OCC=C(O)OCc1ccccc1 | 1.188 | 1.146 | <1 |
| O=C(CCc1ccccc1)OCCO | OCCOC(O)=CCc1ccccc1 | 1.215 | 1.211 | <1 |
| O=C(CCc1ccccc1)OCO | OCOC(O)=CCc1ccccc1 | 1.177 | 1.161 | <1 |
| O=C(CCc1ccccc1)OCS | OC(=CCc1ccccc1)OCS | 1.180 | 1.147 | <1 |
| O=C(CCc1ccccc1)OCc1ccccc1 | OC(=CCc1ccccc1)OCc1ccccc1 | 1.151 | 1.131 | <1 |
| O=C(CCl)OCCO | OCCOC(O)=CCl | 1.050 | 1.080 | <1 |